Distorted molecules: calculated positions (nm) and forces (kJ/mol/nm, ±9); atoms in the order of the SMILES, hydrogens last

CC(=O)OCC(C(=O)O)C(=O)O

Energy above the relaxed shape: 106.2 kJ/mol

Positions:
C1 -0.1864 -0.0294 0.2753
C2 -0.1010 -0.0607 0.1586
O3 -0.0087 -0.1369 0.1521
O4 -0.1406 0.0106 0.0434
C5 -0.0657 -0.0168 -0.0798
C6 0.0646 0.0439 -0.0800
C7 0.0633 0.1749 -0.1677
O8 -0.0318 0.2438 -0.1630
O9 0.1752 0.1901 -0.2375
C10 0.1756 -0.0525 -0.1081
O11 0.2605 -0.0350 -0.1952
O12 0.1803 -0.1658 -0.0369
H13 -0.1553 -0.0860 0.3562
H14 -0.2896 -0.0497 0.2578
H15 -0.1830 0.0770 0.2932
H16 -0.0575 -0.1327 -0.0901
H17 -0.1376 0.0237 -0.1529
H18 0.0827 0.0731 0.0292
H19 0.2299 0.1215 -0.2440
H20 0.1118 -0.1616 0.0317

Forces:
C1 -154 928 -1077
C2 -888 1176 -2883
O3 463 -511 622
O4 419 -840 1568
C5 -3343 -3078 563
C6 2005 1944 1310
C7 2245 -3013 857
O8 -826 1479 -463
O9 -4518 6864 -306
C10 1707 -1037 -1378
O11 -679 -470 1015
O12 -43 823 -331
H13 697 -805 1580
H14 -629 -312 -485
H15 243 269 236
H16 -364 1936 27
H17 695 -252 61
H18 -27 132 -1401
H19 3189 -5034 165
H20 -191 -203 318

CC(=[N+]=[N-])c1ccc(C#N)cc1

Energy above the relaxed shape: 132.2 kJ/mol

Positions:
C1 -0.2102 -0.1436 -0.1422
C2 -0.1768 -0.0545 -0.0264
N3 -0.2741 -0.0176 0.0521
N4 -0.3475 0.0117 0.1138
C5 -0.0437 -0.0057 0.0044
C6 0.0638 -0.0426 -0.0778
C7 0.1922 0.0021 -0.0512
C8 0.2161 0.0850 0.0583
C9 0.3488 0.1314 0.0857
N10 0.4563 0.1688 0.1077
C11 0.1099 0.1225 0.1412
C12 -0.0181 0.0777 0.1145
H13 -0.3166 -0.1657 -0.1433
H14 -0.1845 -0.0961 -0.2370
H15 -0.1561 -0.2380 -0.1357
H16 0.0470 -0.1068 -0.1631
H17 0.2742 -0.0270 -0.1151
H18 0.1284 0.1866 0.2261
H19 -0.0989 0.1077 0.1798

Forces:
C1 26 70 74
C2 945 -241 -619
N3 16194 -6407 -13495
N4 -16829 6699 14086
C5 -401 -99 -4
C6 82 -19 -46
C7 -88 -13 -7
C8 104 42 36
C9 -31 -11 -2
N10 6 5 4
C11 -64 -20 -9
C12 87 44 29
H13 -31 -26 -33
H14 -25 -19 -28
H15 -11 -43 -25
H16 4 13 16
H17 10 -2 -4
H18 7 6 3
H19 17 21 23